## Proton affinities, computed (gas phase, 298.15 K, ±2 kJ/mol)

### COCS(=O)(=O)NCS

| ion formed | atom | proton affinity (kJ/mol) |
| --- | --- | --- |
| COCS(=O)(=[OH+])NCS | O | 813 |
| COCS(=O)(=O)NC[SH2+] | S | 807 |
| C[OH+]CS(=O)(=O)NCS | O | 787 |

### CS(=O)(=O)NCC(N)=O

| ion formed | atom | proton affinity (kJ/mol) |
| --- | --- | --- |
| CS(=O)(=O)NCC(N)=[OH+] | O | 890 |

### CS(=O)(=O)NCC=O

| ion formed | atom | proton affinity (kJ/mol) |
| --- | --- | --- |
| CS(=O)(=[OH+])NCC=O | O | 831 |

### CS(=O)(=O)NCCN

| ion formed | atom | proton affinity (kJ/mol) |
| --- | --- | --- |
| CS(=O)(=O)NCC[NH3+] | N | 940 |